## Calculated reaction enthalpies from bond strengths (gas phase, 298.15 K, bond dissociation enthalpies in kJ/mol, ±2 kJ/mol)

Nc1cccnc1O + N → NO + Nc1cccnc1
Broken: O-C in Nc1cccnc1O 479.1, N-H in N 448.6
Formed: O-N in NO 265.9, C-H in Nc1cccnc1 444.6
ΔH = 927.7 - 710.5 = 217.2 kJ/mol

CC#CCC(=O)OOC + Cl → COOC(=O)CCl + C#CC
Broken: C-C in CC#CCC(=O)OOC 494.8, Cl-H in Cl 431.1
Formed: C-Cl in COOC(=O)CCl 316.9, C-H in C#CC 558.1
ΔH = 925.9 - 875.0 = 50.9 kJ/mol

CN(C)C(O)CC=O + Br → O=CCC(O)Br + CNC
Broken: C-N in CN(C)C(O)CC=O 333.6, Br-H in Br 364.7
Formed: C-Br in O=CCC(O)Br 284.6, N-H in CNC 392.6
ΔH = 698.3 - 677.2 = 21.1 kJ/mol

CCC(Br)C=O + Cl → CC(Cl)C(Br)C=O + [H][H]
Broken: C-H in CCC(Br)C=O 400.5, Cl-H in Cl 431.1
Formed: C-Cl in CC(Cl)C(Br)C=O 330.7, H-H in [H][H] 435.4
ΔH = 831.6 - 766.1 = 65.5 kJ/mol

CC(=O)OC(=O)CO + C → CO + CC(=O)OC(C)=O
Broken: O-C in CC(=O)OC(=O)CO 375.0, C-H in C 438.0
Formed: O-C in CO 384.1, C-H in CC(=O)OC(C)=O 408.7
ΔH = 813.0 - 792.8 = 20.2 kJ/mol